## Bonds broken and formed, computed (gas phase, 298.15 K, bond dissociation enthalpies in kcal/mol, from a machine-learned potential, ±0.5 kcal/mol)

O=C(CCl)NCF + methane, C -> CCF + NC(=O)CCl: ΔH 0.3 kcal/mol
  broken: C-N in O=C(CCl)NCF 103.4, C-H in methane, C 104.7
  formed: C-C in CCF 92.8, N-H in NC(=O)CCl 115.0

O=C(CCl)NCS + chloromethane, CCl -> methane, C + O=C(NCS)C(Cl)Cl: ΔH 1.1 kcal/mol
  broken: H-C in O=C(CCl)NCS 93.0, C-Cl in chloromethane, CCl 83.6
  formed: H-C in methane, C 104.7, C-Cl in O=C(NCS)C(Cl)Cl 70.8

O=C(CF)NCF + hydrogen, [H][H] -> O=CNCF + fluoromethane, CF: ΔH -2.0 kcal/mol
  broken: C-C in O=C(CF)NCF 89.4, H-H in hydrogen, [H][H] 104.1
  formed: C-H in O=CNCF 94.5, C-H in fluoromethane, CF 101.0